**Geometry and vibrations of C/C(=N\c1[nH]nnc1[C@H](O)C(N)=O)c1cc(B(O)O)ns1, C9H11BN6O4S, calculated (gas phase, Å, at the energy minimum)**

32
C/C(=N\c1[nH]nnc1[C@H](O)C(N)=O)c1cc(B(O)O)ns1
S 2.9309 -1.3823 0.3960
N 0.0372 -1.3740 0.9484
H -5.3106 0.8764 -0.3996
C 3.9326 0.7659 -0.2246
H 6.3884 0.3312 -0.6168
N 4.2549 -0.5108 -0.0191
O -1.5070 -0.9228 -1.7047
C -0.4270 1.0251 0.4641
H 5.5693 3.5577 -1.0967
B 5.0880 1.7404 -0.6407
H -1.1570 -2.4642 3.0955
N -4.7143 0.0695 -0.3881
C -2.4542 -1.6070 0.3804
C -3.5753 0.0999 -1.0961
C 2.5588 1.0655 -0.0395
H 0.0210 1.8346 1.0398
O -3.2165 1.0284 -1.8035
H -4.8878 -0.6871 0.2553
O 4.7951 3.0504 -0.8429
H -3.2768 -1.9590 -1.5212
C 1.8530 -0.0568 0.3217
H -0.4824 1.3418 -0.5756
H 2.1357 2.0490 -0.1711
C 0.4224 -0.2015 0.5926
H -1.6710 -0.0991 -2.1910
N -1.7174 -2.2356 2.2925
N -3.0260 -2.5081 2.2823
C -1.3047 -1.6482 1.1423
O 6.3527 1.2763 -0.7941
N -3.4706 -2.1385 1.1161
C -2.7055 -1.1651 -1.0261
H -1.4360 0.8478 0.8247

Frequencies (harmonic, cm-1): 22, 25, 31, 57, 64, 76, 104, 117, 131, 138, 155, 175, 204, 237, 245, 270, 322, 340, 366, 384, 407, 410, 435, 460, 492, 499, 524, 553, 557, 571, 593, 601, 620, 632, 647, 666, 693, 696, 726, 727, 758, 793, 838, 863, 878, 900, 916, 970, 1014, 1028, 1048, 1056, 1074, 1106, 1129, 1155, 1160, 1228, 1242, 1269, 1290, 1300, 1310, 1345, 1366, 1379, 1400, 1408, 1452, 1464, 1469, 1480, 1488, 1514, 1562, 1622, 1638, 1689, 1759, 3003, 3054, 3129, 3155, 3231, 3545, 3656, 3657, 3707, 3815, 3857
Zero-point energy: 144.6 kcal/mol
Entropy at 298.15 K (vibrations below 60 cm^-1 counted as 60): 611.7 J/(mol K)
Rotational constants (GHz): 0.600, 0.133, 0.117